## Enthalpies of isomers of C13H14N2 (calculated, isolated molecules, 298.15 K, ±0.7 kcal/mol)

isomer	ΔH relative to the lowest isomer listed (kcal/mol)
C=C[C@@H](C#N)N/C=C/c1ccc(C)cc1	38.6
NCc1ccnc(Cc2ccccc2)c1	6.6
N#Cc1ccc(C(=N)CC2CCC2)cc1	32.5
NC[C@@H](c1ccccc1)c1ccncc1	9.4
C=C[C@@H](C#N)C[C@@H](C=C)c1ccncc1	41.3
CCc1cccnc1-c1ccc(N)cc1	0.5
C=C(C)/C(Cc1ccc(C#N)cc1)=N/C	31.0
C/N=C(\Cc1ccc(C#N)cc1)C1CC1	40.7
CN(C)c1ccc(-c2ccncc2)cc1	14.8
C=C(/C=C/N(C)C)c1ccc(C#N)cc1	37.7
CN(C)c1cccc(-c2ccncc2)c1	15.0
NCc1ccc(-c2ccc(N)cc2)cc1	0.0